Proton affinities, computed (gas phase, 298.15 K, ±0.02 eV):

COCCC(=O)N=[N+]=[N-]:

ion formed: atom; proton affinity (eV)
COCCC(=[OH+])N=[N+]=[N-]: O; 9.051

N#CCC(=O)CC(=O)O:

N#CCC(=O)CC(O)=[OH+]: O; 8.373
[NH+]#CCC(=O)CC(=O)O: N; 8.194